## Computed bond strengths (gas phase, 298.15 K, machine-learned potential, ±0.4 kcal/mol)

### COCC=NCC=O

{"bond": "C-H", "radicals_formed": "COC[C]=NCC=O + [H]", "bond_dissociation_enthalpy_kcal_per_mol": 97.6}
{"bond": "C-H", "radicals_formed": "[CH2]OCC=NCC=O + [H]", "bond_dissociation_enthalpy_kcal_per_mol": 96.8}
{"bond": "C-H", "radicals_formed": "COCC=NC[C]=O + [H]", "bond_dissociation_enthalpy_kcal_per_mol": 89.7}
{"bond": "C-C", "radicals_formed": "[CH2]OC + [CH]=NCC=O", "bond_dissociation_enthalpy_kcal_per_mol": 86.2}
{"bond": "C-O", "radicals_formed": "[CH3] + [O]CC=NCC=O", "bond_dissociation_enthalpy_kcal_per_mol": 84.0}
{"bond": "C-H", "radicals_formed": "CO[CH]C=NCC=O + [H]", "bond_dissociation_enthalpy_kcal_per_mol": 81.7}
{"bond": "C-H", "radicals_formed": "COCC=N[CH]C=O + [H]", "bond_dissociation_enthalpy_kcal_per_mol": 80.7}
{"bond": "C-O", "radicals_formed": "C[O] + [CH2]C=NCC=O", "bond_dissociation_enthalpy_kcal_per_mol": 72.7}
{"bond": "C-C", "radicals_formed": "[CH2]N=CCOC + [CH]=O", "bond_dissociation_enthalpy_kcal_per_mol": 70.5}
{"bond": "C-N", "radicals_formed": "COCC=[N] + [CH2]C=O", "bond_dissociation_enthalpy_kcal_per_mol": 66.7}

### COCC=NCCN

{"bond": "N-H", "radicals_formed": "COCC=NCC[NH] + [H]", "bond_dissociation_enthalpy_kcal_per_mol": 100.1}
{"bond": "C-H", "radicals_formed": "COC[C]=NCCN + [H]", "bond_dissociation_enthalpy_kcal_per_mol": 97.3}
{"bond": "C-H", "radicals_formed": "[CH2]OCC=NCCN + [H]", "bond_dissociation_enthalpy_kcal_per_mol": 96.7}
{"bond": "C-H", "radicals_formed": "COCC=NC[CH]N + [H]", "bond_dissociation_enthalpy_kcal_per_mol": 93.1}
{"bond": "C-N", "radicals_formed": "[CH2]CN=CCOC + [NH2]", "bond_dissociation_enthalpy_kcal_per_mol": 87.4}
{"bond": "C-H", "radicals_formed": "COCC=N[CH]CN + [H]", "bond_dissociation_enthalpy_kcal_per_mol": 87.3}
{"bond": "C-C", "radicals_formed": "[CH2]OC + [CH]=NCCN", "bond_dissociation_enthalpy_kcal_per_mol": 85.9}
{"bond": "C-O", "radicals_formed": "[CH3] + NCCN=CC[O]", "bond_dissociation_enthalpy_kcal_per_mol": 83.8}
{"bond": "C-H", "radicals_formed": "CO[CH]C=NCCN + [H]", "bond_dissociation_enthalpy_kcal_per_mol": 82.5}
{"bond": "C-N", "radicals_formed": "COCC=[N] + [CH2]CN", "bond_dissociation_enthalpy_kcal_per_mol": 76.8}
{"bond": "C-O", "radicals_formed": "C[O] + [CH2]C=NCCN", "bond_dissociation_enthalpy_kcal_per_mol": 73.1}
{"bond": "C-C", "radicals_formed": "[CH2]N=CCOC + [CH2]N", "bond_dissociation_enthalpy_kcal_per_mol": 72.2}

### COCC=NCF

{"bond": "C-F", "radicals_formed": "[CH2]N=CCOC + [F]", "bond_dissociation_enthalpy_kcal_per_mol": 104.6}
{"bond": "C-H", "radicals_formed": "COC[C]=NCF + [H]", "bond_dissociation_enthalpy_kcal_per_mol": 99.6}
{"bond": "C-H", "radicals_formed": "[CH2]OCC=NCF + [H]", "bond_dissociation_enthalpy_kcal_per_mol": 96.7}
{"bond": "C-C", "radicals_formed": "[CH2]OC + [CH]=NCF", "bond_dissociation_enthalpy_kcal_per_mol": 88.1}
{"bond": "C-H", "radicals_formed": "COCC=N[CH]F + [H]", "bond_dissociation_enthalpy_kcal_per_mol": 85.5}
{"bond": "C-O", "radicals_formed": "[CH3] + [O]CC=NCF", "bond_dissociation_enthalpy_kcal_per_mol": 83.7}
{"bond": "C-H", "radicals_formed": "CO[CH]C=NCF + [H]", "bond_dissociation_enthalpy_kcal_per_mol": 82.7}
{"bond": "C-N", "radicals_formed": "COCC=[N] + [CH2]F", "bond_dissociation_enthalpy_kcal_per_mol": 80.7}
{"bond": "C-O", "radicals_formed": "C[O] + [CH2]C=NCF", "bond_dissociation_enthalpy_kcal_per_mol": 72.9}

### COCC=NCN

{"bond": "N-H", "radicals_formed": "COCC=NC[NH] + [H]", "bond_dissociation_enthalpy_kcal_per_mol": 101.4}
{"bond": "C-H", "radicals_formed": "COC[C]=NCN + [H]", "bond_dissociation_enthalpy_kcal_per_mol": 97.2}
{"bond": "C-H", "radicals_formed": "[CH2]OCC=NCN + [H]", "bond_dissociation_enthalpy_kcal_per_mol": 96.5}
{"bond": "C-C", "radicals_formed": "[CH2]OC + [CH]=NCN", "bond_dissociation_enthalpy_kcal_per_mol": 85.3}
{"bond": "C-O", "radicals_formed": "[CH3] + NCN=CC[O]", "bond_dissociation_enthalpy_kcal_per_mol": 83.7}
{"bond": "C-H", "radicals_formed": "CO[CH]C=NCN + [H]", "bond_dissociation_enthalpy_kcal_per_mol": 82.3}
{"bond": "C-H", "radicals_formed": "COCC=N[CH]N + [H]", "bond_dissociation_enthalpy_kcal_per_mol": 77.5}
{"bond": "C-N", "radicals_formed": "[CH2]N=CCOC + [NH2]", "bond_dissociation_enthalpy_kcal_per_mol": 76.9}
{"bond": "C-O", "radicals_formed": "C[O] + [CH2]C=NCN", "bond_dissociation_enthalpy_kcal_per_mol": 73.1}
{"bond": "C-N", "radicals_formed": "COCC=[N] + [CH2]N", "bond_dissociation_enthalpy_kcal_per_mol": 70.7}